Computed bond dissociation enthalpy by substituent (isolated molecules, 298.15 K, ±0.5 kcal/mol)

substituent: molecule | product | bond dissociation enthalpy (kcal/mol)
methyl: CCCC(C)P(=O)(OC)OC | CC[CH]C(C)P(=O)(OC)OC + [H] | 97.6
bromo: COP(=O)(OC)C(C)CCBr | COP(=O)(OC)C(C)[CH]CBr + [H] | 95.7
cyano: COP(=O)(OC)C(C)CCC#N | COP(=O)(OC)C(C)[CH]CC#N + [H] | 98.1
carbamoyl: COP(=O)(OC)C(C)CCC(N)=O | COP(=O)(OC)C(C)[CH]CC(N)=O + [H] | 98.2
H: CCC(C)P(=O)(OC)OC | C[CH]C(C)P(=O)(OC)OC + [H] | 97.3
aminomethyl: COP(=O)(OC)C(C)CCCN | COP(=O)(OC)C(C)[CH]CCN + [H] | 96.9
fluoro: COP(=O)(OC)C(C)CCF | COP(=O)(OC)C(C)[CH]CF + [H] | 98.8
dimethylamino: COP(=O)(OC)C(C)CCN(C)C | COP(=O)(OC)C(C)[CH]CN(C)C + [H] | 97.2

dihydroxyboryl: N=C(N)CB(O)O | N=C(N)[CH]B(O)O + [H] | 92.8
H: CC(=N)N | [CH2]C(=N)N + [H] | 95.6
formyl: N=C(N)CC=O | N=C(N)[CH]C=O + [H] | 86.1
methoxymethyl: COCCC(=N)N | COC[CH]C(=N)N + [H] | 93.9
mercapto: N=C(N)CS | N=C(N)[CH]S + [H] | 87.7
ethyl: CCCC(=N)N | CC[CH]C(=N)N + [H] | 92.2
phenoxy: N=C(N)COc1ccccc1 | N=C(N)[CH]Oc1ccccc1 + [H] | 89.0
ethynyl: C#CCC(=N)N | C#C[CH]C(=N)N + [H] | 83.8
amino: N=C(N)CN | N=C(N)[CH]N + [H] | 82.3
allyl: C=CCCC(=N)N | C=CC[CH]C(=N)N + [H] | 91.6
methylthio: CSCC(=N)N | CS[CH]C(=N)N + [H] | 87.8
cyclobutyl: N=C(N)CC1CCC1 | N=C(N)[CH]C1CCC1 + [H] | 92.0
vinyl: C=CCC(=N)N | C=C[CH]C(=N)N + [H] | 84.3
benzyl: N=C(N)CCc1ccccc1 | N=C(N)[CH]Cc1ccccc1 + [H] | 93.6
cyclopropyl: N=C(N)CC1CC1 | N=C(N)[CH]C1CC1 + [H] | 90.5
hydroxymethyl: N=C(N)CCO | N=C(N)[CH]CO + [H] | 94.7
4-chlorophenyl: N=C(N)Cc1ccc(Cl)cc1 | N=C(N)[CH]c1ccc(Cl)cc1 + [H] | 85.9
propynyl: CC#CCC(=N)N | CC#C[CH]C(=N)N + [H] | 83.2
cyano: N#CCC(=N)N | N#C[CH]C(=N)N + [H] | 87.8
hydroxy: N=C(N)CO | N=C(N)[CH]O + [H] | 84.4

aminomethyl: C#CCNC(=O)c1cccc(CN)c1 | C#CCNC(=O)c1[c]ccc(CN)c1 + [H] | 111.3
dimethylamino: C#CCNC(=O)c1cccc(N(C)C)c1 | C#CCNC(=O)c1[c]ccc(N(C)C)c1 + [H] | 112.0
methylsulfonyl: C#CCNC(=O)c1cccc(S(C)(=O)=O)c1 | C#CCNC(=O)c1[c]ccc(S(C)(=O)=O)c1 + [H] | 112.2
methoxycarbonyl: C#CCNC(=O)c1cccc(C(=O)OC)c1 | C#CCNC(=O)c1[c]ccc(C(=O)OC)c1 + [H] | 111.7
mercapto: C#CCNC(=O)c1cccc(S)c1 | C#CCNC(=O)c1[c]ccc(S)c1 + [H] | 111.7
ethyl: C#CCNC(=O)c1cccc(CC)c1 | C#CCNC(=O)c1[c]ccc(CC)c1 + [H] | 111.2
formyl: C#CCNC(=O)c1cccc(C=O)c1 | C#CCNC(=O)c1[c]ccc(C=O)c1 + [H] | 111.4
chloro: C#CCNC(=O)c1cccc(Cl)c1 | C#CCNC(=O)c1[c]ccc(Cl)c1 + [H] | 111.8
methoxy: C#CCNC(=O)c1cccc(OC)c1 | C#CCNC(=O)c1[c]ccc(OC)c1 + [H] | 112.0
methyl: C#CCNC(=O)c1cccc(C)c1 | C#CCNC(=O)c1[c]ccc(C)c1 + [H] | 111.2
methylthio: C#CCNC(=O)c1cccc(SC)c1 | C#CCNC(=O)c1[c]ccc(SC)c1 + [H] | 111.7
fluoro: C#CCNC(=O)c1cccc(F)c1 | C#CCNC(=O)c1[c]ccc(F)c1 + [H] | 112.0
hydroxymethyl: C#CCNC(=O)c1cccc(CO)c1 | C#CCNC(=O)c1[c]ccc(CO)c1 + [H] | 111.2
acetoxy: C#CCNC(=O)c1cccc(OC(C)=O)c1 | C#CCNC(=O)c1[c]ccc(OC(C)=O)c1 + [H] | 112.1
acetamido: C#CCNC(=O)c1cccc(NC(C)=O)c1 | C#CCNC(=O)c1[c]ccc(NC(C)=O)c1 + [H] | 111.7
tert-butyl: C#CCNC(=O)c1cccc(C(C)(C)C)c1 | C#CCNC(=O)c1[c]ccc(C(C)(C)C)c1 + [H] | 111.2
ethynyl: C#CCNC(=O)c1cccc(C#C)c1 | C#CCNC(=O)c1[c]ccc(C#C)c1 + [H] | 111.5
carboxy: C#CCNC(=O)c1cccc(C(=O)O)c1 | C#CCNC(=O)c1[c]ccc(C(=O)O)c1 + [H] | 111.8
phenyl: C#CCNC(=O)c1cccc(-c2ccccc2)c1 | C#CCNC(=O)c1[c]ccc(-c2ccccc2)c1 + [H] | 111.3
amino: C#CCNC(=O)c1cccc(N)c1 | C#CCNC(=O)c1[c]ccc(N)c1 + [H] | 112.1